Calculated conformers (gas phase, atoms numbered as in the SMILES, hydrogens last, ±0.1 kcal/mol)

C#CCC(=O)c1cccc(O)c1

| conformer | shape | ΔE (kcal/mol) |
| --- | --- | --- |
| 1 | C2-C3-C4-O5 -112°; C3-C4-C6-C7 2°; C9-C10-O11-H19 180° | 0.00 |
| 2 | C2-C3-C4-O5 -114°; C3-C4-C6-C7 180°; C9-C10-O11-H19 178° | 0.68 |
| 3 | C2-C3-C4-O5 0°; C3-C4-C6-C7 0°; C9-C10-O11-H19 -180° | 0.75 |
| 4 | C2-C3-C4-O5 -114°; C3-C4-C6-C7 -178°; C9-C10-O11-H19 0° | 0.77 |
| 5 | C2-C3-C4-O5 -113°; C3-C4-C6-C7 2°; C9-C10-O11-H19 0° | 0.82 |

C[C@H](CC=O)C(=O)O

| conformer | shape | ΔE (kcal/mol) |
| --- | --- | --- |
| 1 | C1-C2-C3-C4 175°; C2-C3-C4-O5 -4°; C1-C2-C6-O7 97°; C2-C6-O8-H16 178° | 0.00 |
| 2 | C1-C2-C3-C4 72°; C2-C3-C4-O5 6°; C1-C2-C6-O7 110°; C2-C6-O8-H16 178° | 0.70 |
| 3 | C1-C2-C3-C4 72°; C2-C3-C4-O5 8°; C1-C2-C6-O7 10°; C2-C6-O8-H16 -179° | 1.08 |
| 4 | C1-C2-C3-C4 -68°; C2-C3-C4-O5 -2°; C1-C2-C6-O7 158°; C2-C6-O8-H16 -178° | 1.28 |
| 5 | C1-C2-C3-C4 -70°; C2-C3-C4-O5 -7°; C1-C2-C6-O7 -19°; C2-C6-O8-H16 178° | 1.33 |

C/C(=C/C=O)OC(F)(F)F

| conformer | shape | ΔE (kcal/mol) |
| --- | --- | --- |
| 1 | C2-C3-C4-O5 179°; C1-C2-O6-C7 -42°; C2-O6-C7-F8 74° | 0.00 |
| 2 | C2-C3-C4-O5 0°; C1-C2-O6-C7 34°; C2-O6-C7-F8 -71° | 3.83 |
| 3 | C2-C3-C4-O5 -179°; C1-C2-O6-C7 179°; C2-O6-C7-F8 -180° | 4.13 |

COc1nnc(C)nc1NC(=O)c1cn[nH]n1

| conformer | shape | ΔE (kcal/mol) |
| --- | --- | --- |
| 1 | C1-O2-C3-N4 0°; N8-C9-N10-C11 3°; C9-N10-C11-O12 -2°; N10-C11-C13-C14 -179° | 0.00 |
| 2 | C1-O2-C3-N4 6°; N8-C9-N10-C11 -132°; C9-N10-C11-O12 -4°; N10-C11-C13-C14 179° | 1.79 |
| 3 | C1-O2-C3-N4 1°; N8-C9-N10-C11 9°; C9-N10-C11-O12 -151°; N10-C11-C13-C14 -153° | 3.17 |

C=C[C@@]12CCCC[C@H]1CCCC2

| conformer | shape | ΔE (kcal/mol) |
| --- | --- | --- |
| 1 | C1-C2-C3-C4 98°; C2 on C3 axial; C12 on C3 equatorial; C9 on C8 equatorial; C2 on C3 axial; C4 on C3 equatorial; C7 on C8 equatorial | 0.00 |
| 2 | C1-C2-C3-C4 -122°; C2 on C3 axial; C12 on C3 equatorial; C9 on C8 equatorial; C2 on C3 axial; C4 on C3 equatorial; C7 on C8 equatorial | 1.05 |
| 3 | C1-C2-C3-C4 19° | 6.01 |
| 4 | C1-C2-C3-C4 -121° | 7.03 |

C=C[C@@]12CCCC[C@@H]1CCCC2

| conformer | shape | ΔE (kcal/mol) |
| --- | --- | --- |
| 1 | C1-C2-C3-C4 19°; C2 on C3 axial; C12 on C3 equatorial; C9 on C8 axial; C2 on C3 equatorial; C4 on C3 axial; C7 on C8 equatorial | 0.00 |
| 2 | C1-C2-C3-C4 -138°; C2 on C3 axial; C12 on C3 equatorial; C9 on C8 axial; C2 on C3 equatorial; C4 on C3 axial; C7 on C8 equatorial | 0.29 |
| 3 | C1-C2-C3-C4 112°; C2 on C3 axial; C12 on C3 equatorial; C9 on C8 axial; C2 on C3 equatorial; C4 on C3 axial; C7 on C8 equatorial | 1.15 |
| 4 | C1-C2-C3-C4 -104° | 6.32 |
| 5 | C1-C2-C3-C4 112° | 6.45 |